## Bonds broken and formed (computed, isolated molecules, 298.15 K, bond dissociation enthalpies in kcal/mol, from a machine-learned potential, ±0.6 kcal/mol)

CC(=O)OCc1ccc([N+](=O)[O-])cc1 + OO -> CC(=O)OO + O=[N+]([O-])c1ccc(CO)cc1: ΔH -1.1 kcal/mol
  broken: O-C in CC(=O)OCc1ccc([N+](=O)[O-])cc1 75.0, O-O in OO 50.1
  formed: O-O in CC(=O)OO 45.8, C-O in O=[N+]([O-])c1ccc(CO)cc1 80.4

CC(=O)Oc1ccc([Si](C)(C)C)s1 + Cl -> CC(=O)Oc1ccc([Si](C)(C)CCl)s1 + [H][H]: ΔH 17.8 kcal/mol
  broken: C-H in CC(=O)Oc1ccc([Si](C)(C)C)s1 100.4, Cl-H in Cl 103.0
  formed: C-Cl in CC(=O)Oc1ccc([Si](C)(C)CCl)s1 81.5, H-H in [H][H] 104.1

CCC(CC(=O)O)(OC)OC + [H][H] -> CCC(OC)OC + CC(=O)O: ΔH -7.6 kcal/mol
  broken: C-C in CCC(CC(=O)O)(OC)OC 83.4, H-H in [H][H] 104.1
  formed: C-H in CCC(OC)OC 96.5, C-H in CC(=O)O 98.6

N#Cc1cc(C2CC2)nc(Cc2ccccc2)n1 + N -> NC1CC1 + N#Cc1ccnc(Cc2ccccc2)n1: ΔH 17.5 kcal/mol
  broken: C-C in N#Cc1cc(C2CC2)nc(Cc2ccccc2)n1 113.1, N-H in N 107.2
  formed: C-N in NC1CC1 95.6, C-H in N#Cc1ccnc(Cc2ccccc2)n1 107.2

CN(C)c1ncc(S)cn1 + F -> Fc1ncc(S)cn1 + CNC: ΔH 17.4 kcal/mol
  broken: C-N in CN(C)c1ncc(S)cn1 104.3, F-H in F 136.3
  formed: C-F in Fc1ncc(S)cn1 129.4, N-H in CNC 93.8

CC(=O)OCNC(=O)C(N)OC(C)=O + S -> CC(=O)OS + CNC(=O)C(N)OC(C)=O: ΔH 19.4 kcal/mol
  broken: O-C in CC(=O)OCNC(=O)C(N)OC(C)=O 83.1, S-H in S 90.9
  formed: O-S in CC(=O)OS 61.0, C-H in CNC(=O)C(N)OC(C)=O 93.6